# Vibrations, computed (gas phase, harmonic)

## CCOCC[C@H]1CNC[C@@H](C=O)C1, C10H19NO2

Frequencies (harmonic, cm-1): 36, 43, 54, 80, 111, 130, 144, 177, 189, 218, 250, 252, 298, 360, 380, 422, 437, 493, 508, 586, 696, 758, 792, 826, 848, 875, 881, 905, 914, 967, 1001, 1020, 1051, 1057, 1082, 1111, 1130, 1137, 1155, 1174, 1180, 1184, 1189, 1200, 1236, 1269, 1304, 1306, 1311, 1317, 1323, 1337, 1358, 1362, 1383, 1396, 1406, 1408, 1420, 1425, 1460, 1482, 1485, 1493, 1495, 1500, 1503, 1509, 1524, 1539, 1775, 2900, 2965, 2980, 2987, 2988, 3006, 3009, 3012, 3014, 3033, 3047, 3050, 3061, 3082, 3090, 3110, 3130, 3137, 3512
Zero-point energy: 7.795 eV
Entropy at 298.15 K (vibrations below 60 cm^-1 counted as 60): 502.7 J/(mol K)
Rotational constants (GHz): 2.344, 0.253, 0.235

## O=C(Cc1ccccc1)[C@H]1CCC[C@H]2CCCSCC[C@@H]21, C19H26OS

Frequencies (harmonic, cm-1): 18, 26, 40, 53, 68, 81, 116, 152, 171, 184, 199, 224, 240, 266, 290, 301, 320, 342, 362, 366, 405, 411, 437, 459, 479, 505, 522, 538, 581, 624, 631, 656, 704, 705, 724, 748, 776, 800, 821, 836, 848, 861, 863, 883, 907, 928, 932, 944, 955, 972, 988, 990, 999, 1007, 1018, 1026, 1044, 1050, 1070, 1085, 1099, 1110, 1114, 1116, 1139, 1145, 1156, 1168, 1173, 1200, 1204, 1221, 1222, 1227, 1244, 1249, 1282, 1286, 1291, 1294, 1311, 1326, 1330, 1336, 1337, 1353, 1362, 1368, 1371, 1383, 1392, 1394, 1401, 1403, 1423, 1464, 1469, 1478, 1478, 1486, 1488, 1492, 1493, 1504, 1518, 1531, 1632, 1651, 1765, 2972, 3005, 3007, 3017, 3019, 3022, 3026, 3032, 3042, 3048, 3054, 3061, 3064, 3068, 3078, 3079, 3081, 3088, 3093, 3118, 3122, 3169, 3175, 3187, 3196, 3208
Zero-point energy: 11.249 eV
Entropy at 298.15 K (vibrations below 60 cm^-1 counted as 60): 594.6 J/(mol K)
Rotational constants (GHz): 0.405, 0.207, 0.170

## O=C(Cc1ccccc1)[C@H]1CCC[C@@H]2CCCSCC[C@H]21, C19H26OS

Frequencies (harmonic, cm-1): 15, 27, 39, 58, 77, 91, 97, 118, 141, 190, 192, 222, 253, 265, 278, 298, 325, 336, 360, 372, 410, 428, 437, 469, 475, 502, 525, 541, 556, 628, 652, 679, 701, 710, 723, 748, 780, 788, 808, 832, 841, 861, 863, 885, 906, 926, 932, 944, 957, 966, 990, 995, 1007, 1014, 1018, 1030, 1050, 1052, 1073, 1085, 1092, 1102, 1114, 1119, 1121, 1135, 1164, 1173, 1177, 1200, 1205, 1214, 1224, 1237, 1243, 1257, 1274, 1279, 1289, 1296, 1317, 1322, 1329, 1333, 1337, 1351, 1363, 1367, 1373, 1387, 1388, 1394, 1400, 1405, 1422, 1462, 1470, 1478, 1479, 1488, 1488, 1490, 1494, 1503, 1527, 1531, 1632, 1651, 1759, 2995, 2998, 3014, 3022, 3025, 3026, 3033, 3034, 3038, 3043, 3047, 3060, 3061, 3066, 3072, 3080, 3081, 3083, 3100, 3124, 3126, 3170, 3178, 3188, 3197, 3208
Zero-point energy: 11.250 eV
Entropy at 298.15 K (vibrations below 60 cm^-1 counted as 60): 597.4 J/(mol K)
Rotational constants (GHz): 0.399, 0.210, 0.160

## O=C(Cc1ccccc1)[C@H]1CCC[C@@H]2CCCSCC[C@@H]21, C19H26OS

Frequencies (harmonic, cm-1): 17, 46, 56, 70, 85, 91, 115, 149, 165, 190, 207, 227, 252, 281, 295, 311, 330, 331, 367, 397, 411, 426, 439, 454, 479, 489, 529, 581, 617, 625, 631, 656, 702, 706, 722, 766, 772, 800, 825, 844, 862, 869, 882, 883, 893, 907, 922, 933, 945, 966, 990, 993, 998, 1008, 1018, 1028, 1036, 1050, 1057, 1075, 1094, 1108, 1112, 1116, 1128, 1134, 1167, 1174, 1181, 1189, 1199, 1209, 1220, 1224, 1233, 1270, 1272, 1290, 1295, 1301, 1317, 1324, 1333, 1336, 1342, 1351, 1362, 1365, 1368, 1379, 1386, 1393, 1397, 1414, 1419, 1465, 1477, 1481, 1485, 1488, 1490, 1494, 1504, 1505, 1515, 1531, 1632, 1650, 1762, 3008, 3010, 3014, 3021, 3026, 3027, 3035, 3041, 3047, 3055, 3057, 3066, 3069, 3070, 3071, 3081, 3088, 3097, 3104, 3119, 3122, 3167, 3174, 3188, 3196, 3209
Zero-point energy: 11.271 eV
Entropy at 298.15 K (vibrations below 60 cm^-1 counted as 60): 586.9 J/(mol K)
Rotational constants (GHz): 0.362, 0.265, 0.187

## CO[N@]1C[C@H]1OC(C)=O, C5H9NO3

Frequencies (harmonic, cm-1): 53, 79, 91, 97, 127, 213, 266, 354, 376, 417, 474, 510, 609, 663, 800, 836, 918, 924, 1016, 1027, 1072, 1080, 1098, 1116, 1148, 1177, 1194, 1235, 1257, 1274, 1398, 1418, 1466, 1480, 1487, 1487, 1489, 1527, 1815, 3032, 3068, 3109, 3143, 3148, 3152, 3185, 3214, 3256
Zero-point energy: 3.929 eV
Entropy at 298.15 K (vibrations below 60 cm^-1 counted as 60): 412.2 J/(mol K)
Rotational constants (GHz): 2.985, 1.101, 0.864

## CS[C@H]1O[C@@H](CN)CCS1, C6H13NOS2

Frequencies (harmonic, cm-1): 61, 76, 112, 126, 143, 176, 229, 237, 258, 297, 315, 385, 447, 456, 497, 564, 694, 719, 741, 825, 847, 860, 894, 927, 985, 994, 1015, 1043, 1070, 1079, 1100, 1143, 1191, 1209, 1221, 1240, 1295, 1312, 1322, 1343, 1355, 1392, 1405, 1451, 1469, 1470, 1480, 1495, 1506, 1654, 2982, 2995, 3012, 3035, 3041, 3058, 3078, 3092, 3111, 3154, 3159, 3510, 3597
Zero-point energy: 5.266 eV
Entropy at 298.15 K (vibrations below 60 cm^-1 counted as 60): 446.2 J/(mol K)
Rotational constants (GHz): 1.233, 0.794, 0.544